Conformers of C[C@H](c1ccccc1)[C@@]12CCCCC[C@H]1CCS2, computed (gas phase, atoms numbered as in the SMILES, hydrogens last, machine-learned potential, ±0.4 kJ/mol)

conformer	shape	energy above the lowest (kJ/mol)
1	C1-C2-C3-C4 117°; C1-C2-C9-C10 175°	0.0
2	C1-C2-C3-C4 -48°; C1-C2-C9-C10 -177°	8.4
3	C1-C2-C3-C4 -51°; C1-C2-C9-C10 178°	13.3
4	C1-C2-C3-C4 -50°; C1-C2-C9-C10 50°	14.2
5	C1-C2-C3-C4 -39°; C1-C2-C9-C10 51°	21.9